Computed electron affinities of radicals (gas phase, 298.15 K, machine-learned potential, ±0.03 eV)

radical	anion	electron affinity (eV)
[CH2]C(=O)c1cc2cccc(C(N)=O)c2[nH]1	[CH2-]C(=O)c1cc2cccc(C(N)=O)c2[nH]1	2.418
CC(=O)c1cc2cccc(C([NH])=O)c2[nH]1	CC(=O)c1cc2cccc(C([NH-])=O)c2[nH]1	3.509
CC(=O)C1=Cc2cccc(C(N)=O)c2[N]1	CC(=O)c1cc2cccc(C(N)=O)c2[n-]1	3.362
[CH2]C(=O)c1cc2cccc(C)c2[nH]1	[CH2-]C(=O)c1cc2cccc(C)c2[nH]1	2.306
[CH2]C(=O)c1cc2cccc(CN)c2[nH]1	[CH2-]C(=O)c1cc2cccc(CN)c2[nH]1	2.288
CC(=O)C1=Cc2cccc(CN)c2[N]1	CC(=O)c1cc2cccc(CN)c2[n-]1	3.055
[CH2]C(=O)c1cc2cccc(CO)c2[nH]1	[CH2-]C(=O)c1cc2cccc(CO)c2[nH]1	2.348
CC(=O)C1=Cc2cccc(CO)c2[N]1	CC(=O)c1cc2cccc(CO)c2[n-]1	3.252
[CH2]C(=O)c1cc2cccc(N(C)C)c2[nH]1	[CH2-]C(=O)c1cc2cccc(N(C)C)c2[nH]1	2.282
CC(=O)C1=Cc2cccc(N(C)C)c2[N]1	CC(=O)c1cc2cccc(N(C)C)c2[n-]1	2.694
[CH2]C(=O)c1cc2cccc(O)c2[nH]1	[CH2-]C(=O)c1cc2cccc(O)c2[nH]1	2.345
CC(=O)c1cc2cccc([O])c2[nH]1	CC(=O)c1cc2cccc([O-])c2[nH]1	2.400
CC(=O)C1=Cc2cccc(O)c2[N]1	CC(=O)c1cc2cccc(O)c2[n-]1	2.971